## Conformers (computed, isolated molecules, atoms numbered as in the SMILES, hydrogens last, machine-learned potential, ±0.4 kJ/mol)

### CN(c1nnon1)[C@H]1C[C@@H](Cl)[C@H]1O[C@@H]1CCCSC1

conformer: shape, relative energy (kJ/mol)
- 1: C1-N2-C3-N4 22°; C1-N2-C8-C9 -19°; C10-C12-O13-C14 -101°; C12-O13-C14-C15 -87°; O13 on C14 equatorial, 0.00
- 2: C1-N2-C3-N4 -170°; C1-N2-C8-C9 -15°; C10-C12-O13-C14 -100°; C12-O13-C14-C15 -86°; O13 on C14 equatorial, 1.13
- 3: C1-N2-C3-N4 -170°; C1-N2-C8-C9 -14°; C10-C12-O13-C14 -125°; C12-O13-C14-C15 -162°; O13 on C14 equatorial, 4.46
- 4: C1-N2-C3-N4 -167°; C1-N2-C8-C9 -31°; C10-C12-O13-C14 -88°; C12-O13-C14-C15 -84°; O13 on C14 equatorial, 11.39
- 5: C1-N2-C3-N4 19°; C1-N2-C8-C9 -24°; C10-C12-O13-C14 -121°; C12-O13-C14-C15 56°; O13 on C14 equatorial, 12.36

### CN(c1nnon1)[C@H]1CCC[C@H]2NCC[C@H]21

- 1: C1-N2-C3-N4 17°; C1-N2-C8-C9 -47°; N2 on C8 equatorial; N13 on C12 equatorial; C15 on C16 axial, 0.00
- 2: C1-N2-C3-N4 -179°; C1-N2-C8-C9 -38°; N2 on C8 equatorial; N13 on C12 equatorial; C15 on C16 axial, 2.85
- 3: C1-N2-C3-N4 -16°; C1-N2-C8-C9 158°; N2 on C8 equatorial; N13 on C12 equatorial; C15 on C16 axial, 7.38
- 4: C1-N2-C3-N4 -179°; C1-N2-C8-C9 -39°; N2 on C8 axial; N13 on C12 axial; C15 on C16 equatorial, 10.30
- 5: C1-N2-C3-N4 174°; C1-N2-C8-C9 131°; N2 on C8 equatorial; N13 on C12 equatorial; C15 on C16 axial, 11.04

### CN(c1nnon1)[C@H]1CCC[C@H]2NCC[C@@H]21

- 1: C1-N2-C3-N4 -176°; C1-N2-C8-C9 -71°; N2 on C8 equatorial; N13 on C12 equatorial; C15 on C16 equatorial, 0.00
- 2: C1-N2-C3-N4 174°; C1-N2-C8-C9 -65°; N2 on C8 equatorial; N13 on C12 equatorial; C15 on C16 equatorial, 0.44
- 3: C1-N2-C3-N4 17°; C1-N2-C8-C9 -71°; N2 on C8 equatorial; N13 on C12 equatorial; C15 on C16 equatorial, 3.92
- 4: C1-N2-C3-N4 2°; C1-N2-C8-C9 -52°; N2 on C8 equatorial; N13 on C12 equatorial; C15 on C16 equatorial, 4.80
- 5: C1-N2-C3-N4 21°; C1-N2-C8-C9 85°; N2 on C8 equatorial; N13 on C12 equatorial; C15 on C16 equatorial, 5.71

### CN(c1nnon1)[C@H]1CCC[C@@H]2NCC[C@H]12

- 1: C1-N2-C3-N4 178°; C1-N2-C8-C9 -50°; N2 on C8 equatorial; N13 on C12 axial; C15 on C16 equatorial, 0.00
- 2: C1-N2-C3-N4 178°; C1-N2-C8-C9 -51°; N2 on C8 equatorial; N13 on C12 axial; C15 on C16 equatorial, 3.37
- 3: C1-N2-C3-N4 -13°; C1-N2-C8-C9 -52°; N2 on C8 equatorial; N13 on C12 axial; C15 on C16 equatorial, 5.41
- 4: C1-N2-C3-N4 21°; C1-N2-C8-C9 90°; N2 on C8 equatorial; N13 on C12 axial; C15 on C16 equatorial, 9.12
- 5: C1-N2-C3-N4 -177°; C1-N2-C8-C9 -66°, 15.88